Bond dissociation enthalpies of CC(=O)Oc1c[nH]c(CO)n1, computed (isolated molecules, 298.15 K, machine-learned potential, ±0.5 kcal/mol)

{"bond": "C-H", "radicals_formed": "CC(=O)Oc1[c][nH]c(CO)n1 + hydrogen atom ([H])", "bond_dissociation_enthalpy_kcal_per_mol": 121.7}
{"bond": "C-C", "radicals_formed": "CC(=O)Oc1c[nH][c]n1 + [CH2]O", "bond_dissociation_enthalpy_kcal_per_mol": 106.9}
{"bond": "C-O", "radicals_formed": "CC([O])=O + OCc1n[c]c[nH]1", "bond_dissociation_enthalpy_kcal_per_mol": 105.7}
{"bond": "O-H", "radicals_formed": "CC(=O)Oc1c[nH]c(C[O])n1 + hydrogen atom ([H])", "bond_dissociation_enthalpy_kcal_per_mol": 104.9}
{"bond": "C-H", "radicals_formed": "[CH2]C(=O)Oc1c[nH]c(CO)n1 + hydrogen atom ([H])", "bond_dissociation_enthalpy_kcal_per_mol": 98.0}
{"bond": "C-C", "radicals_formed": "methyl radical ([CH3]) + O=[C]Oc1c[nH]c(CO)n1", "bond_dissociation_enthalpy_kcal_per_mol": 94.5}
{"bond": "N-H", "radicals_formed": "CC(=O)OC1=C[N]C(CO)=N1 + hydrogen atom ([H])", "bond_dissociation_enthalpy_kcal_per_mol": 90.0}
{"bond": "C-H", "radicals_formed": "CC(=O)Oc1c[nH]c([CH]O)n1 + hydrogen atom ([H])", "bond_dissociation_enthalpy_kcal_per_mol": 84.3}
{"bond": "C-O", "radicals_formed": "[CH2]c1nc(OC(C)=O)c[nH]1 + hydroxyl radical ([OH])", "bond_dissociation_enthalpy_kcal_per_mol": 81.3}
{"bond": "C-O", "radicals_formed": "acetyl radical (C[C]=O) + [O]c1c[nH]c(CO)n1", "bond_dissociation_enthalpy_kcal_per_mol": 69.9}